**Reaction energies, calculated (isolated molecules, 298.15 K, ±0.7 kcal/mol)**

reaction	ΔH (kcal/mol)
CCC1CCCC([N+](=O)[O-])O1 + 3 [H][H] (hydrogen) -> CCC1CCCC(N)O1 + 2 O (water)	-108.5
CCC1CCCC([N+](=O)[O-])O1 + ClCl (chlorine) -> CCC1(Cl)CCCC([N+](=O)[O-])O1 + Cl (hydrogen chloride)	-31.9
CCC1CCCC([N+](=O)[O-])O1 + C (methane) -> CC (ethane) + CC1CCCC([N+](=O)[O-])O1	2.7
CCC1CCCC([N+](=O)[O-])O1 + ClCl (chlorine) -> CCC1CC(Cl)CC([N+](=O)[O-])O1 + Cl (hydrogen chloride)	-30.3